**Bonds broken and formed (computed, isolated molecules, 298.15 K, bond dissociation enthalpies in kJ/mol, ±1.9 kJ/mol)**

FC(F)C=CCl + hydrogen sulfide (S) → FC(F)C=CS + hydrogen chloride (Cl); broken C-Cl in FC(F)C=CCl 395.1, S-H in hydrogen sulfide (S) 380.5; formed C-S in FC(F)C=CS 365.4, Cl-H in hydrogen chloride (Cl) 431.1; ΔH 775.6 - 796.5 = -20.9 kJ/mol

methylcyclohexane (CC1CCCCC1) + hydrogen fluoride (F) → fluoromethylcyclohexane (FCC1CCCCC1) + hydrogen ([H][H]); broken C-H in methylcyclohexane (CC1CCCCC1) 425.5, F-H in hydrogen fluoride (F) 570.3; formed C-F in fluoromethylcyclohexane (FCC1CCCCC1) 472.7, H-H in hydrogen ([H][H]) 435.4; ΔH 995.8 - 908.1 = 87.7 kJ/mol